## Bonds broken and formed (computed, isolated molecules, 298.15 K, bond dissociation enthalpies in kJ/mol, from a machine-learned potential, ±1.9 kJ/mol)

COCSCC(C)=O + hydrogen ([H][H]) → acetone (CC(C)=O) + COCS: ΔH -45.4 kJ/mol
  broken: C-S in COCSCC(C)=O 287.1, H-H in hydrogen ([H][H]) 435.4
  formed: C-H in acetone (CC(C)=O) 403.2, S-H in COCS 364.7